**Bond strengths of NC(=O)c1ccncc1-c1ccccc1 (calculated, gas phase, 298.15 K, ±0.03 eV)**

bond	radicals formed	bond dissociation enthalpy (eV)
C-C	NC(=O)c1[c]cncc1 + [c]1ccccc1	5.005
C-H	NC(=O)c1[c]cncc1-c1ccccc1 + [H]	4.957
C-H	NC(=O)c1ccncc1-c1[c]cccc1 + [H]	4.906
C-H	NC(=O)c1ccncc1-c1cc[c]cc1 + [H]	4.905
C-H	NC(=O)c1ccncc1-c1c[c]ccc1 + [H]	4.896
N-H	[NH]C(=O)c1ccncc1-c1ccccc1 + [H]	4.844
C-H	NC(=O)c1c[c]ncc1-c1ccccc1 + [H]	4.687
C-H	NC(=O)c1ccn[c]c1-c1ccccc1 + [H]	4.650
C-N	[NH2] + O=[C]c1ccncc1-c1ccccc1	4.278
C-C	N[C]=O + [c]1ccncc1-c1ccccc1	4.238